Enthalpies of isomers (calculated, gas phase, 298.15 K)

C9H12S (±1.9 kJ/mol)

| isomer | ΔH relative to the lowest isomer listed (kJ/mol) |
| --- | --- |
| CC(C)c1ccccc1S | 5 |
| C#CC[C@H]1CCC=C[C@H]1S | 207 |
| CCc1ccc(C2CC2)s1 | 106 |
| CC(C)c1cccc(S)c1 | 0 |
| C=C[C@@H]1C=C[C@H](SC)C=C1 | 161 |
| CSCCc1ccccc1 | 18 |
| CC#CC1=CCC[C@H]1SC | 203 |
| C=CC[C@@H]1C=C[C@H](S)C=C1 | 157 |

C7H14OS (±0.8 kJ/mol)

| isomer | ΔH relative to the lowest isomer listed (kJ/mol) |
| --- | --- |
| C/C(=C/[S@](C)=O)C(C)C | 1 |
| C/C(=C\[S@](C)=O)C(C)C | 0 |

C13H25NSSi (±1.1 kJ/mol)

| isomer | ΔH relative to the lowest isomer listed (kJ/mol) |
| --- | --- |
| C[Si](C)(C)[C@H]1CS[C@]23CCC[C@H]2CNC[C@H]13 | 0 |
| C[Si](C)(C)[C@H]1CS[C@]23CCC[C@@H]2CNC[C@@H]13 | 117 |
| C[Si](C)(C)[C@H]1CS[C@]23CCC[C@@H]2CNC[C@H]13 | 14 |
| C[Si](C)(C)[C@H]1CS[C@]23CCC[C@H]2CNC[C@@H]13 | 27 |